## Calculated bond lengths and angles (gas phase, atoms numbered as in the SMILES, hydrogens last)

### CC(=O)C[P@@H]Cc1ccco1

bond: length (Å)
C1-C2: 1.507
C2=O3: 1.215
C2-C4: 1.502
C4-P5: 1.863
P5-C6: 1.860
C6-C7: 1.482
C7:C8: 1.358
C8:C9: 1.433
C9:C10: 1.354
C10:O11: 1.362
O11:C7: 1.364

angle: value (degrees)
C1-C2-O3: 121.7
C1-C2-C4: 116.9
O3-C2-C4: 121.4
C2-C4-P5: 112.6
C4-P5-C6: 100.1
P5-C6-C7: 111.1
C6-C7-C8: 132.7
C6-C7-O11: 117.1
C8-C7-O11: 110.2
C7-C8-C9: 106.3
C8-C9-C10: 106.1
C9-C10-O11: 110.6
C10-O11-C7: 106.8

### C#Cc1cccc(S(=O)(=O)NCSC)c1

bond: length (Å)
C1#C2: 1.207
C2-C3: 1.430
C3:C4: 1.399
C4:C5: 1.389
C5:C6: 1.389
C6:C7: 1.392
C7-S8: 1.766
S8=O9: 1.425
S8=O10: 1.425
S8-N11: 1.635
N11-C12: 1.458
C12-S13: 1.794
S13-C14: 1.801
C7:C15: 1.389
C15:C3: 1.398

angle: value (degrees)
C1-C2-C3: 180.0
C2-C3-C4: 120.4
C2-C3-C15: 120.1
C4-C3-C15: 119.5
C3-C4-C5: 120.5
C4-C5-C6: 120.3
C5-C6-C7: 119.0
C6-C7-S8: 119.2
C6-C7-C15: 121.4
S8-C7-C15: 119.3
C7-S8-O9: 107.8
C7-S8-O10: 107.3
C7-S8-N11: 105.9
O9-S8-O10: 122.6

### Cc1ccc(C(C)C)nn1

bond: length (Å)
C1-C2: 1.497
C2:C3: 1.399
C3:C4: 1.373
C4:C5: 1.399
C5-C6: 1.509
C6-C7: 1.527
C6-C8: 1.527
C5:N9: 1.330
N9:N10: 1.334
N10:C2: 1.332

angle: value (degrees)
C1-C2-C3: 121.6
C1-C2-N10: 116.5
C3-C2-N10: 121.9
C2-C3-C4: 117.9
C3-C4-C5: 117.8
C4-C5-C6: 122.2
C4-C5-N9: 121.8
C6-C5-N9: 116.0
C5-C6-C7: 110.5
C5-C6-C8: 110.5
C7-C6-C8: 110.8
C5-N9-N10: 120.6
N9-N10-C2: 120.1

### N#CC[C@@H](C=O)/C=C/CC(=O)O

bond: length (Å)
N1#C2: 1.156
C2-C3: 1.461
C3-C4: 1.530
C4-C5: 1.516
C5=O6: 1.206
C4-C7: 1.502
C7=C8: 1.331
C8-C9: 1.493
C9-C10: 1.507
C10=O11: 1.202
C10-O12: 1.347

angle: value (degrees)
N1-C2-C3: 178.6
C2-C3-C4: 111.1
C3-C4-C5: 110.0
C3-C4-C7: 112.6
C5-C4-C7: 108.8
C4-C5-O6: 123.9
C4-C7-C8: 123.9
C7-C8-C9: 123.6
C8-C9-C10: 112.2
C9-C10-O11: 125.8
C9-C10-O12: 111.2
O11-C10-O12: 123.0

### N#CC[C@@H](C=O)/C=C\CC(=O)O

bond: length (Å)
N1#C2: 1.156
C2-C3: 1.462
C3-C4: 1.531
C4-C5: 1.516
C5=O6: 1.207
C4-C7: 1.502
C7=C8: 1.333
C8-C9: 1.502
C9-C10: 1.510
C10=O11: 1.204
C10-O12: 1.344

angle: value (degrees)
N1-C2-C3: 177.2
C2-C3-C4: 110.1
C3-C4-C5: 110.4
C3-C4-C7: 111.9
C5-C4-C7: 108.4
C4-C5-O6: 123.3
C4-C7-C8: 126.0
C7-C8-C9: 125.5
C8-C9-C10: 113.4
C9-C10-O11: 125.5
C9-C10-O12: 111.7
O11-C10-O12: 122.8

### CCOC(=O)NCO

bond: length (Å)
C1-C2: 1.510
C2-O3: 1.439
O3-C4: 1.342
C4=O5: 1.213
C4-N6: 1.361
N6-C7: 1.442
C7-O8: 1.405

angle: value (degrees)
C1-C2-O3: 111.0
C2-O3-C4: 115.2
O3-C4-O5: 125.1
O3-C4-N6: 111.1
O5-C4-N6: 123.9
C4-N6-C7: 117.4
N6-C7-O8: 113.7